**Computed bond lengths and angles (gas phase, atoms numbered as in the SMILES, hydrogens last)**

CN1C[C@H](O[C@H](N)Br)[C@@](C)(/C=C/c2cccnc2)C[C@H]1C(F)(F)F:

bond	length (Å)
C1-N2	1.459
N2-C3	1.457
C3-C4	1.518
C4-O5	1.433
O5-C6	1.356
C6-N7	1.394
C6-Br8	2.088
C4-C9	1.532
C9-C10	1.534
C9-C11	1.506
C11=C12	1.337
C12-C13	1.468
C13:C14	1.394
C14:C15	1.387
C15:C16	1.388
C16:N17	1.337
N17:C18	1.332
C9-C19	1.529
C19-C20	1.528
C20-C21	1.526
C21-F22	1.341
C21-F23	1.332
C21-F24	1.340
C20-N2	1.459
C18:C13	1.401

angle	value (degrees)
C1-N2-C3	109.1
C1-N2-C20	114.4
C3-N2-C20	109.6
N2-C3-C4	111.2
C3-C4-O5	108.8
C3-C4-C9	112.2
O5-C4-C9	108.8
C4-O5-C6	115.2
O5-C6-N7	109.6
O5-C6-Br8	108.4
N7-C6-Br8	111.8
C4-C9-C10	111.4
C4-C9-C11	108.2
C4-C9-C19	106.4

CN1C[C@H](OCOCS(N)(=O)=O)[C@@H]([N+](=O)[O-])[C@H]1S:

bond	length (Å)
C1-N2	1.447
N2-C3	1.459
C3-C4	1.539
C4-O5	1.417
O5-C6	1.399
C6-O7	1.410
O7-C8	1.400
C8-S9	1.788
S9-N10	1.636
S9=O11	1.430
S9=O12	1.427
C4-C13	1.518
C13-N14	1.495
N14=O15	1.219
N14-O16	1.221
C13-C17	1.527
C17-S18	1.848
C17-N2	1.438

angle	value (degrees)
C1-N2-C3	114.9
C1-N2-C17	116.7
C3-N2-C17	107.2
N2-C3-C4	104.4
C3-C4-O5	114.4
C3-C4-C13	103.4
O5-C4-C13	107.8
C4-O5-C6	113.2
O5-C6-O7	111.9
C6-O7-C8	113.8
O7-C8-S9	111.1
C8-S9-N10	103.1
C8-S9-O11	107.4
C8-S9-O12	106.6

CN1C[C@H](OCOCS(N)(=O)=O)[C@@H]([N+](=O)[O-])[C@@H]1S:

bond	length (Å)
C1-N2	1.446
N2-C3	1.453
C3-C4	1.530
C4-O5	1.416
O5-C6	1.412
C6-O7	1.400
O7-C8	1.396
C8-S9	1.791
S9-N10	1.633
S9=O11	1.433
S9=O12	1.426
C4-C13	1.547
C13-N14	1.514
N14=O15	1.222
N14-O16	1.216
C13-C17	1.517
C17-S18	1.854
C17-N2	1.436

angle	value (degrees)
C1-N2-C3	115.3
C1-N2-C17	117.0
C3-N2-C17	106.4
N2-C3-C4	103.7
C3-C4-O5	108.7
C3-C4-C13	104.2
O5-C4-C13	111.9
C4-O5-C6	112.3
O5-C6-O7	109.0
C6-O7-C8	116.1
O7-C8-S9	114.2
C8-S9-N10	103.8
C8-S9-O11	107.4
C8-S9-O12	106.3